A relaxed molecule: calculated positions (Å); atoms in the order of the SMILES, hydrogens last

**O=P(O)(O)OCOc1ccccc1**

Double bond: O1=P2
Aromatic bonds: C8:C9, C8:C13, C9:C10, C10:C11, C11:C12, C12:C13

Angles: O1–P2–O3 117°, O1–P2–O4 117°, O1–P2–O5 113°, O3–P2–O4 100°, O3–P2–O5 105°, O4–P2–O5 102°, P2–O5–C6 117°, O5–C6–O7 112°, C6–O7–C8 118°, O7–C8–C9 124°, O7–C8–C13 115°, C9–C8–C13 121°, C8–C9–C10 119°, C9–C10–C11 121°, C10–C11–C12 120°, C11–C12–C13 120°, C8–C13–C12 120°

{"atoms": ["O", "P", "O", "O", "O", "C", "O", "C", "C", "C", "C", "C", "C", "H", "H", "H", "H", "H", "H", "H", "H", "H"],
 "positions": [[-2.406, 2.805, -1.314], [-1.554, 2.552, -0.161], [-2.054, 1.496, 0.892], [-1.273, 3.763, 0.795], [-0.081, 2.085, -0.554], [0.022, 1.115, -1.583], [-0.533, -0.11, -1.198], [0.216, -0.917, -0.365], [1.289, -0.461, 0.392], [1.969, -1.365, 1.206], [1.578, -2.694, 1.276], [0.492, -3.131, 0.521], [-0.189, -2.246, -0.302], [-2.112, 0.614, 0.507], [-1.537, 4.59, 0.384], [-0.545, 1.439, -2.45], [1.084, 1.014, -1.797], [1.577, 0.579, 0.378], [2.801, -1.013, 1.798], [2.107, -3.385, 1.916], [0.178, -4.164, 0.567], [-1.026, -2.566, -0.906]]}